Calculated bonds broken and formed (isolated molecules, 298.15 K, bond dissociation enthalpies in kJ/mol, machine-learned potential, ±2 kJ/mol)

OCC#CCC(F)(F)F + C → COCC#CCC(F)(F)F + [H][H]: ΔH 92 kJ/mol
  broken: O-H in OCC#CCC(F)(F)F 445, C-H in C 438
  formed: O-C in COCC#CCC(F)(F)F 356, H-H in [H][H] 435